# Vibrations (computed, gas phase, harmonic)

## CN(C)c1cncc2ccccc12, C11H12N2

Harmonic vibrations (cm^-1): 82, 111, 165, 173, 206, 245, 309, 319, 339, 375, 447, 463, 476, 493, 560, 581, 616, 666, 701, 768, 798, 808, 873, 879, 903, 949, 956, 983, 1006, 1038, 1074, 1085, 1120, 1130, 1164, 1175, 1185, 1224, 1250, 1266, 1276, 1345, 1368, 1413, 1428, 1444, 1446, 1472, 1491, 1492, 1505, 1513, 1529, 1543, 1617, 1624, 1668, 2966, 2973, 3082, 3083, 3135, 3146, 3150, 3178, 3188, 3201, 3204, 3214
Zero-point energy: 548.2 kJ/mol
Entropy at 298.15 K (vibrations below 60 cm^-1 counted as 60): 420.0 J/(mol K)
Rotational constants (GHz): 1.347, 0.717, 0.496

## CN(C)c1cncnc1NNCNc1cncc(F)n1, C11H15FN8

Harmonic vibrations (cm^-1): 16, 28, 42, 58, 82, 94, 130, 156, 198, 206, 232, 247, 261, 281, 305, 324, 341, 361, 377, 421, 478, 492, 508, 516, 531, 566, 576, 589, 605, 633, 648, 683, 721, 741, 761, 791, 804, 829, 855, 902, 927, 938, 965, 976, 992, 1009, 1023, 1075, 1111, 1120, 1130, 1152, 1179, 1187, 1193, 1204, 1226, 1227, 1262, 1292, 1301, 1331, 1356, 1360, 1364, 1403, 1434, 1442, 1446, 1446, 1474, 1474, 1494, 1496, 1504, 1510, 1518, 1531, 1560, 1565, 1601, 1621, 1626, 1641, 2978, 2987, 3083, 3088, 3091, 3137, 3137, 3143, 3188, 3192, 3192, 3217, 3464, 3545, 3614
Zero-point energy: 736.4 kJ/mol
Entropy at 298.15 K (vibrations below 60 cm^-1 counted as 60): 564.6 J/(mol K)
Rotational constants (GHz): 0.582, 0.228, 0.196

## CN(C)c1cncnc1P(C)C, C8H14N3P

Harmonic vibrations (cm^-1): 42, 68, 94, 130, 155, 178, 203, 212, 238, 248, 270, 300, 307, 333, 366, 408, 494, 510, 572, 601, 673, 695, 736, 787, 816, 834, 889, 923, 933, 964, 974, 989, 1076, 1116, 1122, 1152, 1182, 1198, 1217, 1233, 1275, 1308, 1330, 1360, 1434, 1447, 1456, 1459, 1463, 1471, 1475, 1484, 1491, 1506, 1508, 1530, 1566, 1601, 2970, 2976, 3034, 3039, 3082, 3089, 3120, 3128, 3131, 3146, 3147, 3147, 3186, 3190
Zero-point energy: 567.0 kJ/mol
Entropy at 298.15 K (vibrations below 60 cm^-1 counted as 60): 473.6 J/(mol K)
Rotational constants (GHz): 1.015, 0.798, 0.519

## CN(C)c1cnnc([C@@H](CO)C(=O)Oc2nnns2)c1, C10H12N6O3S

Harmonic vibrations (cm^-1): 15, 29, 37, 63, 90, 94, 99, 109, 118, 141, 161, 165, 181, 231, 258, 275, 305, 321, 353, 380, 404, 417, 461, 480, 503, 552, 567, 587, 610, 647, 664, 691, 716, 728, 750, 773, 816, 862, 888, 906, 922, 938, 1003, 1026, 1042, 1077, 1088, 1092, 1108, 1127, 1142, 1153, 1179, 1184, 1219, 1242, 1248, 1253, 1286, 1310, 1316, 1369, 1398, 1404, 1427, 1439, 1454, 1481, 1485, 1497, 1502, 1510, 1516, 1521, 1549, 1572, 1639, 1811, 3009, 3017, 3049, 3068, 3087, 3097, 3116, 3148, 3157, 3212, 3214, 3825
Zero-point energy: 621.9 kJ/mol
Entropy at 298.15 K (vibrations below 60 cm^-1 counted as 60): 596.5 J/(mol K)
Rotational constants (GHz): 0.505, 0.170, 0.143

## CN(C)c1cnnc(OCc2ccco2)c1, C11H13N3O2

Harmonic vibrations (cm^-1): 25, 42, 52, 73, 119, 133, 148, 166, 194, 222, 259, 272, 330, 358, 402, 460, 478, 540, 552, 612, 621, 647, 672, 733, 747, 752, 767, 843, 853, 886, 887, 893, 901, 935, 983, 998, 1022, 1034, 1056, 1089, 1110, 1133, 1141, 1155, 1182, 1188, 1246, 1254, 1266, 1291, 1310, 1328, 1387, 1414, 1429, 1449, 1453, 1476, 1485, 1497, 1500, 1514, 1518, 1541, 1544, 1580, 1641, 1644, 3000, 3008, 3091, 3099, 3100, 3142, 3150, 3162, 3215, 3235, 3260, 3275, 3289
Zero-point energy: 612.8 kJ/mol
Entropy at 298.15 K (vibrations below 60 cm^-1 counted as 60): 508.6 J/(mol K)
Rotational constants (GHz): 1.192, 0.256, 0.248

## CN(C)c1cnnc([Si](C)(C)C)c1S(=O)(=O)Nc1ncon1, C11H18N6O3SSi

Harmonic vibrations (cm^-1): 15, 23, 36, 40, 62, 75, 104, 119, 121, 138, 144, 156, 162, 169, 177, 201, 213, 221, 239, 248, 252, 262, 300, 309, 320, 333, 342, 362, 388, 415, 423, 491, 548, 553, 584, 588, 618, 624, 640, 690, 698, 706, 714, 766, 776, 784, 789, 810, 830, 839, 870, 874, 876, 887, 916, 925, 944, 975, 993, 1025, 1046, 1074, 1114, 1125, 1151, 1152, 1188, 1213, 1219, 1221, 1286, 1290, 1297, 1310, 1311, 1360, 1362, 1401, 1431, 1450, 1454, 1459, 1462, 1463, 1470, 1474, 1477, 1480, 1494, 1508, 1510, 1529, 1533, 1539, 1578, 1618, 2996, 2997, 3028, 3029, 3030, 3097, 3100, 3104, 3104, 3106, 3138, 3143, 3147, 3152, 3181, 3210, 3278, 3460
Zero-point energy: 801.8 kJ/mol
Entropy at 298.15 K (vibrations below 60 cm^-1 counted as 60): 674.8 J/(mol K)
Rotational constants (GHz): 0.328, 0.231, 0.205